Electron affinities of radicals (computed, isolated molecules, 298.15 K, ±2 kJ/mol)

| radical | anion | electron affinity (kJ/mol) |
| --- | --- | --- |
| CC(C)CNC(=O)[CH]CO | CC(C)CNC(=O)[CH-]CO | 173.9 |
| CC(C)CNC(=O)CC[O] | CC(C)CNC(=O)CC[O-] | 276.3 |
| CC(C)C[N]C(=O)CCO | CC(C)C[N-]C(=O)CCO | 298.3 |